# Conformers (computed, gas phase, atoms numbered as in the SMILES, hydrogens last, from a machine-learned potential, ±0.1 kcal/mol)

## C=C[C@@H](O/C=C/c1ccco1)c1ccc(Cl)cc1

conformer,shape,relative energy (kcal/mol)
1,C1-C2-C3-O4 0°; C2-C3-O4-C5 -165°; C3-O4-C5-C6 -3°; C5-C6-C7-C8 -179°; C2-C3-C12-C13 96°,0.00
2,C1-C2-C3-O4 -133°; C2-C3-O4-C5 -168°; C3-O4-C5-C6 174°; C5-C6-C7-C8 178°; C2-C3-C12-C13 -81°,0.69
3,C1-C2-C3-O4 -4°; C2-C3-O4-C5 -82°; C3-O4-C5-C6 8°; C5-C6-C7-C8 -179°; C2-C3-C12-C13 -66°,0.85
4,C1-C2-C3-O4 -1°; C2-C3-O4-C5 -173°; C3-O4-C5-C6 173°; C5-C6-C7-C8 179°; C2-C3-C12-C13 109°,0.85
5,C1-C2-C3-O4 123°; C2-C3-O4-C5 -173°; C3-O4-C5-C6 174°; C5-C6-C7-C8 178°; C2-C3-C12-C13 92°,1.00

## C=C[C@@H](O/C=C\c1ccco1)c1ccc(Cl)cc1

conformer,shape,relative energy (kcal/mol)
1,C1-C2-C3-O4 -129°; C2-C3-O4-C5 -166°; C3-O4-C5-C6 -156°; C5-C6-C7-C8 -3°; C2-C3-C12-C13 89°,0.00
2,C1-C2-C3-O4 4°; C2-C3-O4-C5 -170°; C3-O4-C5-C6 -157°; C5-C6-C7-C8 -2°; C2-C3-C12-C13 103°,0.33
3,C1-C2-C3-O4 -6°; C2-C3-O4-C5 -75°; C3-O4-C5-C6 169°; C5-C6-C7-C8 5°; C2-C3-C12-C13 -59°,0.57
4,C1-C2-C3-O4 123°; C2-C3-O4-C5 -65°; C3-O4-C5-C6 178°; C5-C6-C7-C8 5°; C2-C3-C12-C13 -85°,0.64
5,C1-C2-C3-O4 115°; C2-C3-O4-C5 67°; C3-O4-C5-C6 179°; C5-C6-C7-C8 2°; C2-C3-C12-C13 25°,2.15

## CC[C@@H]1CCC=C[C@@H]1S

conformer,shape,relative energy (kcal/mol)
1,C1-C2-C3-C4 -179°; C7-C8-S9-H23 -49°,0.00
2,C1-C2-C3-C4 -70°; C7-C8-S9-H23 -47°,0.63
3,C1-C2-C3-C4 -71°; C7-C8-S9-H23 31°,1.68
4,C1-C2-C3-C4 -55°; C7-C8-S9-H23 -54°,1.84
5,C1-C2-C3-C4 -56°; C7-C8-S9-H23 71°,2.60